## Calculated conformers (isolated molecules, atoms numbered as in the SMILES, hydrogens last, from a machine-learned potential, ±0.1 kcal/mol)

### O=C(CC[C@@H]1Cc2cccnc2C1)[C@@H]1CCCc2c[nH]nc21

conformer: shape | ΔE (kcal/mol)
1: O1-C2-C3-C4 17°; C2-C3-C4-C5 71°; C3-C4-C5-C6 -176°; O1-C2-C14-C15 25° | 0.00
2: O1-C2-C3-C4 0°; C2-C3-C4-C5 -179°; C3-C4-C5-C6 60°; O1-C2-C14-C15 -44° | 0.94
3: O1-C2-C3-C4 20°; C2-C3-C4-C5 68°; C3-C4-C5-C6 -177°; O1-C2-C14-C15 -91° | 1.29
4: O1-C2-C3-C4 9°; C2-C3-C4-C5 -179°; C3-C4-C5-C6 -61°; O1-C2-C14-C15 26° | 1.82
5: O1-C2-C3-C4 11°; C2-C3-C4-C5 -180°; C3-C4-C5-C6 -61°; O1-C2-C14-C15 26° | 1.83

### O=C(CC[C@@H]1Cc2cccnc2C1)[C@H]1CCCc2c[nH]nc21

1: O1-C2-C3-C4 117°; C2-C3-C4-C5 -55°; C3-C4-C5-C6 -59°; O1-C2-C14-C15 4° | 0.00
2: O1-C2-C3-C4 -90°; C2-C3-C4-C5 56°; C3-C4-C5-C6 179°; O1-C2-C14-C15 18° | 0.31
3: O1-C2-C3-C4 27°; C2-C3-C4-C5 79°; C3-C4-C5-C6 -68°; O1-C2-C14-C15 105° | 0.42
4: O1-C2-C3-C4 15°; C2-C3-C4-C5 -177°; C3-C4-C5-C6 -60°; O1-C2-C14-C15 11° | 0.43
5: O1-C2-C3-C4 -13°; C2-C3-C4-C5 -180°; C3-C4-C5-C6 -177°; O1-C2-C14-C15 91° | 0.67